Bonds broken and formed, computed (isolated molecules, 298.15 K, bond dissociation enthalpies in kJ/mol, from a machine-learned potential, ±2 kJ/mol):

OCC(CC(F)F)C1CC1 + chlorine (ClCl) -> FC(F)Cl + OCC(CCl)C1CC1; broken C-C in OCC(CC(F)F)C1CC1 400.2, Cl-Cl in chlorine (ClCl) 242.0; formed C-Cl in FC(F)Cl 360.9, C-Cl in OCC(CCl)C1CC1 357.2; ΔH 642.2 - 718.1 = -75.9 kJ/mol

O=C(C[N+](=O)[O-])c1ccccc1 + chlorine (ClCl) -> O=C(Cl)C[N+](=O)[O-] + chlorobenzene (Clc1ccccc1); broken C-C in O=C(C[N+](=O)[O-])c1ccccc1 415.7, Cl-Cl in chlorine (ClCl) 242.0; formed C-Cl in O=C(Cl)C[N+](=O)[O-] 344.5, C-Cl in chlorobenzene (Clc1ccccc1) 405.4; ΔH 657.7 - 749.9 = -92.2 kJ/mol